Bonds broken and formed (calculated, gas phase, 298.15 K, bond dissociation enthalpies in kJ/mol, machine-learned potential, ±2 kJ/mol)

C=NC(=O)CCC(=O)O + O → C=NC(=O)CCO + O=CO; broken C-C in C=NC(=O)CCC(=O)O 396.6, O-H in O 496.4; formed C-O in C=NC(=O)CCO 401.7, C-H in O=CO 411.6; ΔH 893.0 - 813.3 = 79.7 kJ/mol

C=CCCC(=N)CCl + S → C=CCS + CC(=N)CCl; broken C-C in C=CCCC(=N)CCl 276.4, S-H in S 380.5; formed C-S in C=CCS 252.7, C-H in CC(=N)CCl 392.4; ΔH 656.9 - 645.1 = 11.8 kJ/mol

Cc1cc(C#N)no1 + OO → N#CO + Cc1cc(O)no1; broken C-C in Cc1cc(C#N)no1 556.9, O-O in OO 209.5; formed C-O in N#CO 491.9, C-O in Cc1cc(O)no1 490.0; ΔH 766.4 - 981.9 = -215.5 kJ/mol